## Proton affinities (computed, gas phase, 298.15 K, ±0.02 eV)

### CCOCC1CCCC1C(=O)O

ion formed: atom; proton affinity (eV)
CC[OH+]CC1CCCC1C(=O)O: O; 9.429

### CCC(CCC(C)=O)(OC)OC

CCC(CCC(C)=O)(OC)[OH+]C: O; 9.563

### COP(OC)OCC(=O)O

CO[PH+](OC)OCC(=O)O: P; 9.805
COP(OCC(=O)O)[OH+]C: O; 9.062
COP(OC)[OH+]CC(=O)O: O; 8.685

### COC(O)(CC(C)=O)c1ccc(C)cc1

COC(O)(CC(C)=[OH+])c1ccc(C)cc1: O; 9.263
C[OH+]C(O)(CC(C)=O)c1ccc(C)cc1: O; 9.258